Calculated conformers (isolated molecules, atoms numbered as in the SMILES, hydrogens last, from a machine-learned potential, ±0.1 kcal/mol)

**C=C(Br)/C=C\C(N)=O**

conformer	shape	energy above the lowest (kcal/mol)
1	C1-C2-C4-C5 51°; C4-C5-C6-N7 63°; C5-C6-N7-H13 -12°	0.00
2	C1-C2-C4-C5 43°; C4-C5-C6-N7 144°; C5-C6-N7-H13 -17°	0.75

**COC/C=C/c1cccc(F)c1**

conformer	shape	energy above the lowest (kcal/mol)
1	C1-O2-C3-C4 -178°; O2-C3-C4-C5 1°; C4-C5-C6-C7 -171°	0.00
2	C1-O2-C3-C4 69°; O2-C3-C4-C5 -123°; C4-C5-C6-C7 15°	0.16
3	C1-O2-C3-C4 71°; O2-C3-C4-C5 -122°; C4-C5-C6-C7 -3°	0.16
4	C1-O2-C3-C4 -176°; O2-C3-C4-C5 -126°; C4-C5-C6-C7 -170°	0.36
5	C1-O2-C3-C4 -71°; O2-C3-C4-C5 -112°; C4-C5-C6-C7 -167°	1.54

**COC/C=C\c1cccc(F)c1**

conformer	shape	energy above the lowest (kcal/mol)
1	C1-O2-C3-C4 -178°; O2-C3-C4-C5 -96°; C4-C5-C6-C7 38°	0.00
2	C1-O2-C3-C4 180°; O2-C3-C4-C5 149°; C4-C5-C6-C7 -148°	0.15
3	C1-O2-C3-C4 72°; O2-C3-C4-C5 -140°; C4-C5-C6-C7 -39°	0.37
4	C1-O2-C3-C4 71°; O2-C3-C4-C5 -139°; C4-C5-C6-C7 141°	0.40

**CC(=O)NCC(=O)C[C@H](O)c1ccncc1**

conformer	shape	energy above the lowest (kcal/mol)
1	C1-C2-N4-C5 169°; C2-N4-C5-C6 -67°; N4-C5-C6-O7 -24°; C5-C6-C8-C9 -91°; C6-C8-C9-O10 61°; hydrogen bond O10-H···O3 1.85 Å	0.00
2	C1-C2-N4-C5 -178°; C2-N4-C5-C6 175°; N4-C5-C6-O7 3°; C5-C6-C8-C9 -170°; C6-C8-C9-O10 -63°; hydrogen bond O10-H···O7 2.09 Å	0.75
3	C1-C2-N4-C5 173°; C2-N4-C5-C6 -59°; N4-C5-C6-O7 -37°; C5-C6-C8-C9 -178°; C6-C8-C9-O10 -61°; hydrogen bond O10-H···O7 2.10 Å	1.17
4	C1-C2-N4-C5 175°; C2-N4-C5-C6 88°; N4-C5-C6-O7 164°; C5-C6-C8-C9 -171°; C6-C8-C9-O10 -61°; hydrogen bond O10-H···O7 2.06 Å	1.64

**C=CNC(=O)Nc1ccc(F)cc1**

conformer	shape	energy above the lowest (kcal/mol)
1	C1-C2-N3-C4 176°; C2-N3-C4-O5 0°; N3-C4-N6-C7 4°; C4-N6-C7-C8 -61°	0.00
2	C1-C2-N3-C4 180°; C2-N3-C4-O5 0°; N3-C4-N6-C7 -179°; C4-N6-C7-C8 -1°	0.09
3	C1-C2-N3-C4 -169°; C2-N3-C4-O5 -166°; N3-C4-N6-C7 -179°; C4-N6-C7-C8 -168°	1.45
4	C1-C2-N3-C4 21°; C2-N3-C4-O5 -167°; N3-C4-N6-C7 177°; C4-N6-C7-C8 15°	1.87
5	C1-C2-N3-C4 -4°; C2-N3-C4-O5 1°; N3-C4-N6-C7 -179°; C4-N6-C7-C8 -17°	2.60

**CO[C@H]1C[C@H](C)[C@](NC(C)=O)(C(N)=O)[C@H]1S(C)(=O)=O**

conformer	shape	energy above the lowest (kcal/mol)
1	C1-O2-C3-C4 144°; C5-C7-N8-C9 -50°; C7-N8-C9-C10 169°; C5-C7-C12-N13 91°; C7-C12-N13-H34 -171°; hydrogen bond N8-H···O18 1.92 Å; hydrogen bond N13-H···O11 1.84 Å	0.00
2	C1-O2-C3-C4 88°; C5-C7-N8-C9 -50°; C7-N8-C9-C10 170°; C5-C7-C12-N13 88°; C7-C12-N13-H34 -15°; hydrogen bond N8-H···O19 1.89 Å; hydrogen bond N13-H···O11 1.85 Å	0.11
3	C1-O2-C3-C4 157°; C5-C7-N8-C9 -50°; C7-N8-C9-C10 177°; C5-C7-C12-N13 88°; C7-C12-N13-H34 -16°; hydrogen bond N8-H···O19 1.80 Å; hydrogen bond N13-H···O11 1.89 Å	6.43
4	C1-O2-C3-C4 155°; C5-C7-N8-C9 179°; C7-N8-C9-C10 -165°; C5-C7-C12-N13 84°; C7-C12-N13-H34 23°	6.47
5	C1-O2-C3-C4 67°; C5-C7-N8-C9 -77°; C7-N8-C9-C10 170°; C5-C7-C12-N13 171°; C7-C12-N13-H34 -171°; hydrogen bond N8-H···O18 1.88 Å	7.39